Geometry (computed, isolated molecules, Å, at the energy minimum)

C[S@](=O)OC(=O)CC(=O)O, C4H6O5S:

16
C[S@](=O)OC(=O)CC(=O)O C4H6O5S
C -0.760 -2.176 -1.082
S -2.136 -1.269 -0.393
O -2.972 -0.877 -1.513
O -1.206 0.147 -0.086
C -0.426 0.117 1.011
O -0.338 -0.824 1.753
C 0.348 1.401 1.150
C 1.541 1.370 0.227
O 1.855 0.444 -0.472
O 2.228 2.521 0.290
H -0.020 -2.345 -0.304
H -0.356 -1.584 -1.899
H -1.166 -3.118 -1.444
H -0.269 2.261 0.899
H 0.698 1.501 2.174
H 2.978 2.430 -0.312

Rotational constants (GHz): 2.427, 0.620, 0.598

N#CCOC(=O)CC(=O)O, C5H5NO4:

15
N#CCOC(=O)CC(=O)O C5H5NO4
N 3.835 1.287 0.660
C 3.096 0.483 0.285
C 2.168 -0.535 -0.222
O 0.893 0.031 -0.513
C 0.106 0.211 0.572
O 0.454 -0.028 1.693
C -1.242 0.734 0.166
C -2.113 -0.396 -0.324
O -1.792 -1.552 -0.372
O -3.319 0.060 -0.701
H 2.071 -1.332 0.511
H 2.541 -0.929 -1.162
H -1.719 1.199 1.025
H -1.150 1.474 -0.627
H -3.828 -0.708 -0.988

Rotational constants (GHz): 4.000, 0.627, 0.609

N#COC(=O)CC(=O)O, C4H3NO4:

12
N#COC(=O)CC(=O)O C4H3NO4
N -1.633 3.190 -1.616
C -1.159 2.162 -1.379
O -0.585 1.007 -1.178
C -1.021 0.307 -0.036
O -1.894 0.699 0.657
C -0.212 -0.946 0.100
C 1.154 -0.624 0.661
O 1.526 0.470 0.981
O 1.895 -1.736 0.764
H -0.092 -1.435 -0.865
H -0.726 -1.624 0.777
H 2.748 -1.471 1.134

Rotational constants (GHz): 4.050, 0.915, 0.846

N#Cc1ccc(OC(=O)CC(=O)O)cc1, C10H7NO4:

22
N#Cc1ccc(OC(=O)CC(=O)O)cc1 C10H7NO4
N -1.106 5.699 -0.283
C -0.843 4.583 -0.119
C -0.518 3.201 0.086
C -0.429 2.338 -1.009
C -0.116 1.003 -0.813
C 0.101 0.550 0.480
O 0.479 -0.772 0.684
C -0.454 -1.717 0.393
O -1.605 -1.487 0.166
C 0.185 -3.078 0.374
C 0.862 -3.288 -0.958
O 0.879 -2.496 -1.860
O 1.448 -4.495 -1.014
C 0.019 1.389 1.577
C -0.292 2.727 1.379
H -0.606 2.717 -2.005
H -0.039 0.313 -1.641
H -0.578 -3.841 0.508
H 0.929 -3.176 1.162
H 1.852 -4.567 -1.889
H 0.196 0.996 2.567
H -0.364 3.403 2.218

Rotational constants (GHz): 1.992, 0.254, 0.241

O=C(O)CC(=O)OB(O)O, C3H5BO6:

15
O=C(O)CC(=O)OB(O)O C3H5BO6
O -1.282 -1.831 -0.290
C -0.149 -2.003 -0.643
O 0.234 -2.995 -1.466
C 1.035 -1.169 -0.221
C 0.573 0.025 0.567
O 0.666 0.107 1.767
O 0.059 0.969 -0.230
B -0.542 2.143 0.265
O -0.645 2.435 1.576
O -1.006 2.961 -0.705
H -0.562 -3.496 -1.682
H 1.689 -1.780 0.396
H 1.577 -0.854 -1.110
H -0.240 1.738 2.110
H -1.408 3.749 -0.336

Rotational constants (GHz): 2.698, 0.726, 0.650